Bonds broken and formed (computed, gas phase, 298.15 K, bond dissociation enthalpies in kJ/mol, from a machine-learned potential, ±2 kJ/mol)

C#CC1CC(=O)N(C(=O)OC)C1 + chlorine, ClCl -> C#CC1CC(=O)N(C(=O)OCCl)C1 + hydrogen chloride, Cl
Broken: C-H in C#CC1CC(=O)N(C(=O)OC)C1 418, Cl-Cl in chlorine, ClCl 242
Formed: C-Cl in C#CC1CC(=O)N(C(=O)OCCl)C1 346, H-Cl in hydrogen chloride, Cl 431
ΔH = 660 - 777 = -117 kJ/mol